## Calculated bonds broken and formed (gas phase, 298.15 K, bond dissociation enthalpies in kcal/mol, ±0.6 kcal/mol)

CC(=O)c1ccc(Cc2ccccc2)s1 + [H][H] -> C + O=Cc1ccc(Cc2ccccc2)s1
Broken: C-C in CC(=O)c1ccc(Cc2ccccc2)s1 84.8, H-H in [H][H] 104.1
Formed: C-H in C 104.7, C-H in O=Cc1ccc(Cc2ccccc2)s1 90.2
ΔH = 188.9 - 194.9 = -6.0 kcal/mol

CC(=O)CC1NC(=O)C1c1ccccc1 + CCl -> C + CC(=O)CC1(Cl)NC(=O)C1c1ccccc1
Broken: H-C in CC(=O)CC1NC(=O)C1c1ccccc1 97.3, C-Cl in CCl 83.6
Formed: H-C in C 104.7, C-Cl in CC(=O)CC1(Cl)NC(=O)C1c1ccccc1 84.0
ΔH = 180.9 - 188.7 = -7.8 kcal/mol